Relaxed molecules: calculated positions (Å); atoms in the order of the SMILES, hydrogens last

**O=C1N[C@@H](C(F)(F)F)[C@H]1c1ccc(F)cc1**

O1: at (0.840, 0.870, -3.020)
C2: at (-0.019, 0.337, -2.376)
N3: at (-0.811, -0.759, -2.608)
C4: at (-1.503, -0.717, -1.335)
C5: at (-1.261, -1.942, -0.482)
F6: at (-1.834, -1.802, 0.715)
F7: at (-1.814, -3.016, -1.070)
F8: at (0.028, -2.210, -0.302)
C9: at (-0.692, 0.583, -1.009)
C10: at (0.164, 0.691, 0.217)
C11: at (1.548, 0.544, 0.151)
C12: at (2.328, 0.657, 1.296)
C13: at (1.703, 0.918, 2.500)
F14: at (2.451, 1.033, 3.609)
C15: at (0.333, 1.076, 2.603)
C16: at (-0.431, 0.965, 1.449)
H17: at (-0.894, -1.377, -3.397)
H18: at (-2.582, -0.578, -1.401)
H19: at (-1.358, 1.444, -1.081)
H20: at (2.024, 0.356, -0.800)
H21: at (3.402, 0.552, 1.261)
H22: at (-0.115, 1.285, 3.564)
H23: at (-1.504, 1.089, 1.511)

**CC(=O)C=N**

C1: at (-0.835, 0.729, -0.823)
C2: at (0.557, 0.292, -0.483)
O3: at (1.541, 0.635, -1.104)
C4: at (0.741, -0.622, 0.694)
N5: at (-0.264, -0.999, 1.375)
H6: at (-1.463, -0.143, -1.000)
H7: at (-1.273, 1.258, 0.022)
H8: at (-0.806, 1.365, -1.701)
H9: at (1.778, -0.906, 0.883)
H10: at (0.024, -1.609, 2.137)

**COC(=O)COCOCBr**

C1: at (-2.464, 0.815, 1.908)
O2: at (-1.735, 1.276, 0.762)
C3: at (-0.481, 0.811, 0.678)
O4: at (0.015, 0.053, 1.466)
C5: at (0.207, 1.437, -0.520)
O6: at (1.423, 0.819, -0.849)
C7: at (1.286, -0.224, -1.766)
O8: at (0.565, -1.318, -1.251)
C9: at (1.242, -2.022, -0.275)
Br10: at (2.637, -3.185, -1.045)
H11: at (-3.448, 1.260, 1.824)
H12: at (-2.529, -0.270, 1.899)
H13: at (-1.971, 1.136, 2.821)
H14: at (-0.489, 1.439, -1.362)
H15: at (0.425, 2.473, -0.259)
H16: at (0.721, 0.096, -2.642)
H17: at (2.298, -0.525, -2.036)
H18: at (0.544, -2.690, 0.211)
H19: at (1.755, -1.380, 0.433)

**COC(=O)CBCc1ccccc1**

C1: at (1.345, 1.646, -2.421)
O2: at (0.941, 1.953, -1.084)
C3: at (1.693, 1.383, -0.127)
O4: at (2.640, 0.675, -0.368)
C5: at (1.185, 1.717, 1.238)
B6: at (0.591, 0.518, 2.069)
C7: at (0.794, -0.989, 1.706)
C8: at (-0.390, -1.167, 0.773)
C9: at (-1.695, -1.191, 1.277)
C10: at (-2.785, -1.297, 0.421)
C11: at (-2.590, -1.374, -0.953)
C12: at (-1.297, -1.349, -1.465)
C13: at (-0.208, -1.241, -0.610)
H14: at (2.369, 1.970, -2.592)
H15: at (1.276, 0.576, -2.601)
H16: at (0.657, 2.184, -3.063)
H17: at (2.048, 2.023, 1.844)
H18: at (0.501, 2.563, 1.202)
H19: at (-0.085, 0.807, 3.010)
H20: at (1.718, -1.193, 1.170)
H21: at (0.702, -1.655, 2.561)
H22: at (-1.850, -1.137, 2.346)
H23: at (-3.786, -1.321, 0.828)
H24: at (-3.437, -1.457, -1.619)
H25: at (-1.137, -1.419, -2.533)
H26: at (0.800, -1.226, -1.008)